Calculated isomers (isolated molecules, 298.15 K, ±0.2 kcal/mol)

C12H12O2

isomer,ΔH relative to the lowest isomer listed (kcal/mol)
O=CC/C=C/C(=O)Cc1ccccc1,0.0
O=CC/C=C\C(=O)Cc1ccccc1,0.4

C7H9F3O3

isomer,ΔH relative to the lowest isomer listed (kcal/mol)
COC[C@H]1COC(=O)[C@@H]1C(F)(F)F,0.0
COC[C@H]1COC(=O)[C@H]1C(F)(F)F,1.9

C12H17NO2

isomer,ΔH relative to the lowest isomer listed (kcal/mol)
COCN(C)/C=C/c1ccc(OC)cc1,0.0
COCN(C)/C=C\c1ccc(OC)cc1,4.4